Acidities (calculated, gas phase, 298.15 K, ±0.4 kcal/mol)

OCCc1cnc[nH]1:

ion formed	atom	deprotonation enthalpy (kcal/mol)
OCCc1cnc[n-]1	N	340.5

Oc1cnc[nH]1:

ion formed	atom	deprotonation enthalpy (kcal/mol)
[O-]c1cnc[nH]1	O	343.3
Oc1cnc[n-]1	N	343.6

Sc1cnc[nH]1:

ion formed	atom	deprotonation enthalpy (kcal/mol)
[S-]c1cnc[nH]1	S	335.2
Sc1cnc[n-]1	N	342.0